Computed geometry (isolated molecules, Å, at the energy minimum)

22
C6H9BN2O4
O 1.596 -3.722 -0.028
N 2.055 -1.230 -1.280
H -1.092 2.070 -1.073
C 0.299 -0.150 -0.600
C -1.388 2.468 1.011
O -0.379 -2.941 1.017
O 0.004 2.689 1.185
H 1.387 -4.529 0.447
H -2.608 1.437 -0.407
H -1.818 1.962 1.878
C -1.546 1.585 -0.211
C 1.119 0.648 -1.432
H 0.986 1.674 -1.729
H 2.752 -1.935 -1.447
O -1.540 -0.531 0.824
C -0.949 0.220 0.053
H -1.916 3.411 0.855
H 0.142 3.146 2.016
N 2.189 -0.016 -1.843
C 0.955 -1.384 -0.522
B 0.675 -2.741 0.210
H -0.925 -2.131 1.075
SMILES: O=C(CCO)c1cn[nH]c1B(O)O

27
C9H18
H 0.042 -1.659 -0.166
H 0.509 -0.949 -3.159
H -2.313 1.557 2.880
C 1.173 -0.159 -1.258
C -2.206 0.772 2.127
H 3.307 0.022 -0.911
H -1.786 -0.812 3.547
H -0.005 0.669 2.249
H 0.278 0.793 -2.991
C 0.231 -0.159 -2.460
H 1.343 -2.315 -1.167
C 2.608 0.023 -1.748
H -1.368 1.137 -0.433
H 2.720 0.968 -2.283
C -0.544 0.993 0.259
H 1.720 -1.501 0.354
H -2.478 -1.375 2.029
C -2.515 -0.578 2.771
H 2.890 -0.784 -2.425
C 0.841 1.009 -0.310
H 1.562 1.002 0.512
H -3.503 -0.579 3.228
H -2.932 0.986 1.341
C 1.060 -1.487 -0.515
C -0.826 0.816 1.550
H 0.995 1.942 -0.861
H -0.802 -0.331 -2.158
SMILES: CC/C=C/CC(C)(C)C

18
C6H9ClO2
H 0.765 0.395 1.439
C -0.858 -1.840 1.103
C 0.431 -1.478 0.433
H 0.175 3.879 -1.357
H 0.981 -3.435 -0.117
H -1.694 -1.329 0.626
H -1.033 -2.912 1.058
C -0.098 0.827 -0.425
H 2.167 -2.100 -0.592
H -0.886 2.567 -2.000
H 1.825 0.124 0.074
H -0.843 -1.536 2.152
O 0.338 2.122 -0.406
C 0.805 -0.024 0.429
Cl -1.802 3.627 -0.125
C 1.237 -2.385 -0.121
O -1.055 0.469 -1.049
C -0.454 3.031 -1.122
SMILES: C=C(C)CC(=O)OCCl

24
C8H12N2S2
H -2.591 -0.931 -0.890
C -0.106 2.770 2.678
S -1.989 -0.323 1.303
H 1.831 -2.255 -2.809
S -0.545 -2.187 -2.437
H 0.916 0.342 -1.490
H 1.091 -0.847 -3.587
H 1.377 -2.334 -0.109
H 0.069 3.440 3.499
N -0.145 1.643 0.723
C 0.808 -1.415 -0.264
C -0.622 -1.779 -0.655
C 0.401 2.708 1.416
C -0.973 1.075 1.566
H -1.299 0.277 -0.890
C -1.635 -0.658 -0.448
C 1.396 -0.634 -1.430
H -0.960 -2.669 -0.126
C 1.108 -1.451 -2.683
H 0.823 -0.841 0.661
H 2.467 -0.471 -1.310
N -0.988 1.713 2.767
H -1.557 1.469 3.556
H 1.124 3.357 0.958
SMILES: c1c[nH]c(SC[C@@H]2CCCS2)n1